## Molecules in contact (calculated, isolated molecules, best geometry found, against the relaxed molecules far apart, from a machine-learned potential, ±0.1 kcal/mol)

pair: interaction energy (kcal/mol)
- CP(C)[C@@H]1C=N1 with CO (methanol): -6.6
- N#CCC(=O)S with OC=O: -9.9
- c1cc[nH+]cc1 (pyridinium) with Nc1ccccc1 (aniline): -22.4
- [NH4+] (ammonium) with F (hydrogen fluoride): -12.3
- O=C(O)N[SiH3] with Fc1ccccc1 (fluorobenzene): -4.7
- OC=S with c1ccncc1 (pyridine): -12.9